## Computed electron affinities of radicals (isolated molecules, 298.15 K, from a machine-learned potential, ±0.5 kcal/mol)

radical: anion; electron affinity (kcal/mol)
- [O]c1ccc2cc(Cl)oc2c1: [O-]c1ccc2cc(Cl)oc2c1; 55.5